Computed enthalpies of homolysis (gas phase, 298.15 K, ±0.02 eV)

**C=CC=C(C=O)N(C)C**

bond: radicals formed; enthalpy of homolysis (eV)
- C-C: [CH]=C + [CH]=C(C=O)N(C)C; 4.973
- C-H: [CH]=CC=C(C=O)N(C)C + [H]; 4.838
- C-H: C=C[C]=C(C=O)N(C)C + [H]; 4.363
- C-N: C=CC=[C]C=O + C[N]C; 4.035
- C-H: C=[C]C=C(C=O)N(C)C + [H]; 3.995
- C-H: [CH2]N(C)C(C=O)=CC=C + [H]; 3.869
- C-H: C=CC=C([C]=O)N(C)C + [H]; 3.853
- C-C: C=CC=[C]N(C)C + [CH]=O; 3.821
- C-N: C=CC=C(C=O)[N]C + [CH3]; 2.703

**C=CC=C(C=O)OC**

- C-C: [CH]=C + [CH]=C(C=O)OC; 5.074
- C-H: [CH]=CC=C(C=O)OC + [H]; 4.846
- C-H: C=C[C]=C(C=O)OC + [H]; 4.483
- C-O: C=CC=[C]C=O + C[O]; 4.351
- C-H: [CH2]OC(C=O)=CC=C + [H]; 4.258
- C-H: C=[C]C=C(C=O)OC + [H]; 4.159
- C-C: C=CC=[C]OC + [CH]=O; 4.099
- C-H: C=CC=C([C]=O)OC + [H]; 3.922
- C-O: C=CC=C([O])C=O + [CH3]; 2.392

**C=CC=C(C=O)P(C)C**

- C-C: [CH]=C + [CH]=C(C=O)P(C)C; 5.034
- C-H: [CH]=CC=C(C=O)P(C)C + [H]; 4.840
- C-H: C=C[C]=C(C=O)P(C)C + [H]; 4.403
- C-H: [CH2]P(C)C(C=O)=CC=C + [H]; 4.301
- C-H: C=[C]C=C(C=O)P(C)C + [H]; 4.220
- C-C: C=CC=[C]P(C)C + [CH]=O; 3.855
- C-H: C=CC=C([C]=O)P(C)C + [H]; 3.844
- C-P: C=CC=[C]C=O + C[P]C; 3.756
- C-P: C=CC=C(C=O)[P]C + [CH3]; 3.103

**C=CC=C(C=O)SC**

- C-C: [CH]=C + [CH]=C(C=O)SC; 5.100
- C-H: [CH]=CC=C(C=O)SC + [H]; 4.845
- C-H: C=C[C]=C(C=O)SC + [H]; 4.496
- C-H: [CH2]SC(C=O)=CC=C + [H]; 4.142
- C-H: C=[C]C=C(C=O)SC + [H]; 4.089
- C-C: C=CC=[C]SC + [CH]=O; 3.904
- C-H: C=CC=C([C]=O)SC + [H]; 3.887
- C-S: C=CC=[C]C=O + C[S]; 3.785
- C-S: C=CC=C([S])C=O + [CH3]; 2.835

**C=CC=C(Cl)C=O**

- C-C: [CH]=C + [CH]=C(Cl)C=O; 5.172
- C-H: [CH]=CC=C(Cl)C=O + [H]; 4.855
- C-H: C=C[C]=C(Cl)C=O + [H]; 4.545
- C-Cl: C=CC=[C]C=O + [Cl]; 4.184
- C-H: C=[C]C=C(Cl)C=O + [H]; 4.168
- C-C: C=CC=[C]Cl + [CH]=O; 4.142
- C-H: C=CC=C(Cl)[C]=O + [H]; 3.914

**C=CC=C(F)C=O**

- C-F: C=CC=[C]C=O + [F]; 5.402
- C-C: [CH]=C + [CH]=C(F)C=O; 5.237
- C-H: [CH]=CC=C(F)C=O + [H]; 4.858
- C-H: C=C[C]=C(F)C=O + [H]; 4.610
- C-C: C=CC=[C]F + [CH]=O; 4.296
- C-H: C=[C]C=C(F)C=O + [H]; 4.281
- C-H: C=CC=C(F)[C]=O + [H]; 3.951

**C=CC=C(O)C=O**

- C-C: [CH]=C + [CH]=C(O)C=O; 5.251
- C-O: C=CC=[C]C=O + [OH]; 5.072
- C-H: [CH]=CC=C(O)C=O + [H]; 4.850
- C-H: C=C[C]=C(O)C=O + [H]; 4.654
- C-C: C=CC=[C]O + [CH]=O; 4.438
- C-H: C=[C]C=C(O)C=O + [H]; 4.177
- C-H: C=CC=C(O)[C]=O + [H]; 4.091
- O-H: C=CC=C([O])C=O + [H]; 3.673

**C=CC=C(S)C=O**

- C-C: [CH]=C + [CH]=C(S)C=O; 5.171
- C-H: [CH]=CC=C(S)C=O + [H]; 4.855
- C-H: C=C[C]=C(S)C=O + [H]; 4.537
- C-H: C=[C]C=C(S)C=O + [H]; 4.164
- C-C: C=CC=[C]S + [CH]=O; 4.135
- C-S: C=CC=[C]C=O + [SH]; 3.999
- C-H: C=CC=C(S)[C]=O + [H]; 3.978
- S-H: C=CC=C([S])C=O + [H]; 3.558